**Deprotonation enthalpies of CC(=O)NC(N)C(=O)OCBr, calculated (gas phase, 298.15 K, ±0.02 eV)**

ion formed: atom | deprotonation enthalpy (eV)
- CC(=O)[N-]C(N)C(=O)OCBr: N | 15.012
- CC(=O)N[C-](N)C(=O)OCBr: C | 15.108
- [CH2-]C(=O)NC(N)C(=O)OCBr: C | 15.922
- CC(=O)NC([NH-])C(=O)OCBr: N | 15.989